## Electron affinities of radicals, computed (gas phase, 298.15 K, ±0.5 kcal/mol)

radical: anion; electron affinity (kcal/mol)
- [CH2]C(=O)NCCCCS: [CH2-]C(=O)NCCCCS; 44.3
- NCc1nc2ccc([O])cc2[nH]1: NCc1nc2ccc([O-])cc2[nH]1; 48.1
- COc1cc(NCO)c([N+](=O)[O-])cc1C(=O)O[CH]C(C)=O: COc1cc(NCO)c([N+](=O)[O-])cc1C(=O)O[CH-]C(C)=O; 48.9
- COC(=O)[C](O)C#N: COC(=O)[C-](O)C#N; 51.5
- [CH2]C(=O)COC(=O)c1cc([N+](=O)[O-])c(NCO)cc1OC: [CH2-]C(=O)COC(=O)c1cc([N+](=O)[O-])c(NCO)cc1OC; 54.2
- CC(=O)NCCCC[S]: CC(=O)NCCCC[S-]; 61.7
- OC([S])c1ccc(F)cc1: OC([S-])c1ccc(F)cc1; 63.2
- COC(=O)[CH]C(=O)NCCF: COC(=O)[CH-]C(=O)NCCF; 64.8
- CC(=O)[N]CCCCS: CC(=O)[N-]CCCCS; 67.5
- OCC1NCCC1(C=NC1=CC=C(Cl)[N]1)C(F)(F)F: OCC1NCCC1(C=Nc1ccc(Cl)[n-]1)C(F)(F)F; 68.2
- NCC1=Nc2ccc(O)cc2[N]1: NCc1nc2ccc(O)cc2[n-]1; 68.9
- COc1cc(NC[O])c([N+](=O)[O-])cc1C(=O)OCC(C)=O: COc1cc(NC[O-])c([N+](=O)[O-])cc1C(=O)OCC(C)=O; 73.2
- COC(=O)CC(=O)[N]CCF: COC(=O)CC(=O)[N-]CCF; 75.0
- COc1cc([N]CO)c([N+](=O)[O-])cc1C(=O)OCC(C)=O: COc1cc([N-]CO)c([N+](=O)[O-])cc1C(=O)OCC(C)=O; 75.2
- COC(=O)C([O])C#N: COC(=O)C([O-])C#N; 76.7